Relaxed molecules, computed positions (bohr). Atoms in the order of the SMILES, hydrogens last

# CC[C@H]1CC[C@@H]1OC(C)=O

atom x y z
C1 0.207 -4.942 3.107
C2 1.245 -2.548 1.893
C3 -0.850 -0.781 1.084
C4 -2.524 0.475 3.135
C5 -2.602 2.881 1.480
C6 -0.220 1.906 0.180
O7 -0.155 2.389 -2.477
C8 2.032 1.834 -3.649
C9 1.883 2.441 -6.413
O10 3.848 0.969 -2.585
H11 1.721 -6.204 3.696
H12 -0.995 -5.970 1.786
H13 -0.929 -4.497 4.768
H14 2.466 -1.556 3.233
H15 2.422 -3.013 0.269
H16 -2.066 -1.672 -0.331
H17 -4.314 -0.421 3.596
H18 -1.451 0.775 4.867
H19 -2.522 4.718 2.393
H20 -4.188 2.825 0.171
H21 1.515 2.600 1.042
H22 0.337 1.390 -7.271
H23 3.656 1.957 -7.316
H24 1.484 4.443 -6.660

Bonds of each atom but hydrogen, with their lengths:
C1: C2 2.878, H11 2.057, H12 2.061, H13 2.061
C2: C1 2.878, C3 2.858, H14 2.067, H15 2.059
C3: C2 2.858, C4 2.930, C6 2.904, H16 2.068
C4: C3 2.930, C5 2.921, H17 2.054, H18 2.059
C5: C4 2.921, C6 2.883, H19 2.053, H20 2.057
C6: C3 2.904, C5 2.883, O7 2.701, H21 2.058
O7: C6 2.701, C8 2.543
C8: O7 2.543, C9 2.834, O10 2.276
C9: C8 2.834, H22 2.057, H23 2.048, H24 2.056
O10: C8 2.276

Double bond: C8=O10

# CC(=O)O[C@H](CC(F)(F)F)c1cccs1

atom x y z
C1 -1.514 -1.423 -5.960
C2 -1.676 0.008 -3.525
O3 -3.463 1.206 -2.793
O4 0.501 -0.229 -2.204
C5 0.527 0.971 0.239
C6 3.274 1.556 0.832
C7 4.402 3.610 -0.787
F8 3.011 5.725 -0.709
F9 4.626 2.956 -3.213
F10 6.718 4.208 0.039
C11 -0.664 -0.699 2.176
C12 -2.956 -0.363 3.317
C13 -3.565 -2.333 5.039
C14 -1.724 -4.136 5.150
S15 0.752 -3.452 3.185
H16 -3.193 -1.064 -7.075
H17 0.172 -0.862 -6.992
H18 -1.361 -3.431 -5.547
H19 -0.577 2.704 0.130
H20 4.438 -0.130 0.621
H21 3.414 2.197 2.782
H22 -4.167 1.224 2.896
H23 -5.286 -2.416 6.124
H24 -1.687 -5.830 6.277

Bonds of each atom but hydrogen, with their lengths:
C1: C2 2.829, H16 2.047, H17 2.055, H18 2.056
C2: C1 2.829, O3 2.273, O4 2.557
O3: C2 2.273
O4: C2 2.557, C5 2.722
C5: O4 2.722, C6 2.871, C11 2.821, H19 2.058
C6: C5 2.871, C7 2.848, H20 2.060, H21 2.057
C7: C6 2.848, F8 2.533, F9 2.523, F10 2.531
F8: C7 2.533
F9: C7 2.523
F10: C7 2.531
C11: C5 2.821, C12 2.582, S15 3.256
C12: C11 2.582, C13 2.686, H22 2.040
C13: C12 2.686, C14 2.579, H23 2.036
C14: C13 2.579, S15 3.234, H24 2.035
S15: C11 3.256, C14 3.234

Double bond: C2=O3
Aromatic bonds: C11:C12, C11:S15, C12:C13, C13:C14, C14:S15

# N#CC/C=C/C=C\C=O

atom x y z
N1 -0.500 6.186 1.744
C2 -1.049 5.203 -0.126
C3 -1.715 3.888 -2.462
C4 -1.151 1.107 -2.373
C5 -0.141 -0.114 -0.401
C6 0.344 -2.814 -0.485
C7 1.351 -4.238 1.367
C8 2.152 -3.289 3.847
O9 3.055 -4.657 5.451
H10 -0.695 4.771 -4.020
H11 -3.723 4.191 -2.830
H12 -1.624 0.070 -4.074
H13 0.324 0.936 1.290
H14 -0.168 -3.747 -2.237
H15 1.628 -6.243 1.083
H16 1.910 -1.259 4.226

Bonds of each atom but hydrogen, with their lengths:
N1: C2 2.183
C2: N1 2.183, C3 2.762
C3: C2 2.762, C4 2.839, H10 2.061, H11 2.064
C4: C3 2.839, C5 2.530, H12 2.048
C5: C4 2.530, C6 2.745, H13 2.044
C6: C5 2.745, C7 2.544, H14 2.050
C7: C6 2.544, C8 2.774, H15 2.044
C8: C7 2.774, O9 2.293, H16 2.079
O9: C8 2.293

Double bonds: C4=C5, C6=C7, C8=O9
Triple bond: N1#C2

# O=C(F)CC(=O)[N+](=O)[O-]

atom x y z
O1 2.089 2.827 1.476
C2 -0.099 2.404 1.579
F3 -1.777 4.172 2.249
C4 -1.401 -0.070 1.091
C5 0.413 -1.943 -0.029
O6 1.114 -3.878 0.823
N7 1.378 -1.159 -2.682
O8 0.255 0.606 -3.668
O9 3.106 -2.370 -3.552
H10 -2.081 -0.833 2.876
H11 -2.998 0.245 -0.163

Bonds of each atom but hydrogen, with their lengths:
O1: C2 2.231
C2: O1 2.231, F3 2.528, C4 2.838
F3: C2 2.528
C4: C2 2.838, C5 2.838, H10 2.057, H11 2.055
C5: C4 2.838, O6 2.227, N7 2.930
O6: C5 2.227
N7: C5 2.930, O8 2.313, O9 2.282
O8: N7 2.313
O9: N7 2.282

Double bonds: O1=C2, C5=O6, N7=O8

# C=C/C=C(/CCO)C(=O)CCO

atom x y z
C1 -1.770 -6.300 -3.654
C2 -0.943 -3.987 -3.034
C3 -0.234 -3.384 -0.453
C4 0.604 -1.159 0.483
C5 1.062 -0.900 3.285
C6 -1.278 -0.080 4.769
O7 -3.281 -1.836 4.555
C8 1.036 1.067 -1.193
O9 1.758 0.814 -3.367
C10 0.568 3.685 -0.137
C11 1.186 5.743 -2.039
O12 3.777 5.757 -2.682
H13 -2.313 -6.756 -5.568
H14 -1.908 -7.786 -2.256
H15 -0.779 -2.536 -4.459
H16 -0.469 -4.920 0.890
H17 1.654 -2.733 4.017
H18 2.591 0.430 3.663
H19 -0.815 0.005 6.772
H20 -1.893 1.805 4.188
H21 -3.676 -2.014 2.792
H22 1.694 3.948 1.572
H23 -1.415 3.805 0.438
H24 0.775 7.583 -1.220
H25 0.013 5.512 -3.720
H26 4.062 4.239 -3.638

Bonds of each atom but hydrogen, with their lengths:
C1: C2 2.533, H13 2.041, H14 2.045
C2: C1 2.533, C3 2.744, H15 2.040
C3: C2 2.744, C4 2.555, H16 2.054
C4: C3 2.555, C5 2.851, C8 2.820
C5: C4 2.851, C6 2.890, H17 2.061, H18 2.061
C6: C5 2.890, O7 2.672, H19 2.058, H20 2.066
O7: C6 2.672, H21 1.815
C8: C4 2.820, O9 2.305, C10 2.861
O9: C8 2.305
C10: C8 2.861, C11 2.870, H22 2.063, H23 2.068
C11: C10 2.870, O12 2.670, H24 2.056, H25 2.063
O12: C11 2.670, H26 1.816

Double bonds: C1=C2, C3=C4, C8=O9

# OB(O)/C=C/C1CC1

atom x y z
O1 3.553 3.431 -2.362
B2 1.017 3.595 -2.869
O3 -0.005 5.358 -4.467
C4 -0.803 1.706 -1.578
C5 0.008 -0.073 0.035
C6 -1.599 -1.915 1.343
C7 -0.547 -4.519 1.869
C8 -0.889 -2.696 3.999
H9 4.583 4.651 -3.211
H10 1.185 6.493 -5.223
H11 -2.811 1.820 -1.973
H12 2.019 -0.198 0.441
H13 -3.597 -1.804 0.928
H14 1.353 -4.891 1.224
H15 -1.832 -6.094 1.732
H16 -2.409 -3.026 5.317
H17 0.778 -1.833 4.797

Bonds of each atom but hydrogen, with their lengths:
O1: B2 2.591, H9 1.808
B2: O1 2.591, O3 2.590, C4 2.924
O3: B2 2.590, H10 1.810
C4: B2 2.924, C5 2.535, H11 2.050
C5: C4 2.535, C6 2.772, H12 2.055
C6: C5 2.772, C7 2.857, C8 2.858, H13 2.044
C7: C6 2.857, C8 2.824, H14 2.041, H15 2.037
C8: C6 2.858, C7 2.824, H16 2.039, H17 2.040

Double bond: C4=C5